Calculated conformers of O=CCC(O)(O)c1cccs1 (gas phase, atoms numbered as in the SMILES, hydrogens last, ±0.4 kJ/mol)

conformer: shape, relative energy (kJ/mol)
1: O1-C2-C3-C4 27°; C2-C3-C4-O5 66°; C3-C4-O5-H15 -178°; C3-C4-O6-H16 48°; C3-C4-C7-C8 -81°; hydrogen bond O6-H···O1 1.92 Å, 0.00
2: O1-C2-C3-C4 -26°; C2-C3-C4-O5 -66°; C3-C4-O5-H15 176°; C3-C4-O6-H16 -49°; C3-C4-C7-C8 -98°; hydrogen bond O6-H···O1 1.92 Å, 0.84
3: O1-C2-C3-C4 19°; C2-C3-C4-O5 -56°; C3-C4-O5-H15 52°; C3-C4-O6-H16 -177°; C3-C4-C7-C8 -118°; hydrogen bond O5-H···O1 1.96 Å, 8.97
4: O1-C2-C3-C4 -16°; C2-C3-C4-O5 57°; C3-C4-O5-H15 -54°; C3-C4-O6-H16 177°; C3-C4-C7-C8 -47°; hydrogen bond O5-H···O1 1.98 Å, 10.48
5: O1-C2-C3-C4 -118°; C2-C3-C4-O5 176°; C3-C4-O5-H15 176°; C3-C4-O6-H16 49°; C3-C4-C7-C8 -75°, 11.69